## Geometry, computed (gas phase, Å, at the energy minimum)

28
C10H13NO3S
C 0.961 0.016 1.254
H -0.798 0.600 -1.988
H -2.184 -0.445 0.034
C 3.016 1.147 3.146
O -0.925 -2.558 -0.805
H 1.949 -0.404 1.135
H -2.268 -1.902 -1.984
H 1.513 -0.731 -2.111
C -1.566 -0.811 -3.414
C 0.721 1.057 2.156
C -0.406 -0.122 -2.710
N 0.553 -1.044 -2.086
H 3.725 1.641 3.791
H -0.776 2.368 2.949
S 0.268 -1.782 -0.657
H 3.350 0.248 2.645
H -2.003 -0.097 -4.111
C -0.580 1.557 2.259
O -2.610 -1.200 -2.550
H -1.182 -1.659 -3.987
H 0.168 0.429 -3.454
H 1.501 2.525 3.543
C -0.085 -0.505 0.505
C -1.386 -0.016 0.622
C -1.622 1.028 1.507
C 1.781 1.632 2.995
H -2.621 1.424 1.614
O 1.504 -2.394 -0.295

Structure: C=Cc1cccc(S(=O)(=O)NCCO)c1